**Electron affinities of radicals, computed (gas phase, 298.15 K, from a machine-learned potential, ±2 kJ/mol)**

radical: anion, electron affinity (kJ/mol)
CON1CCOC(C[NH])C1: CON1CCOC(C[NH-])C1, 95
CON1CCOC(C[O])C1: CON1CCOC(C[O-])C1, 204